Bond strengths, calculated (isolated molecules, 298.15 K, from a machine-learned potential, ±2 kJ/mol)

C#Cc1nccc(O)n1:

bond: radicals formed, bond dissociation enthalpy (kJ/mol)
- C-H: [C]#Cc1nccc(O)n1 + hydrogen atom ([H]), 561
- C-C: [C]#C + Oc1ccn[c]n1, 557
- C-H: C#Cc1nc[c]c(O)n1 + hydrogen atom ([H]), 487
- C-O: C#Cc1n[c]ccn1 + hydroxyl radical ([OH]), 487
- C-H: C#Cc1n[c]cc(O)n1 + hydrogen atom ([H]), 452
- O-H: C#Cc1nccc([O])n1 + hydrogen atom ([H]), 437

CC#CC1CCN=N1:

- C-C: methyl radical ([CH3]) + [C]#CC1CCN=N1, 529
- C-C: [C]#CC + [CH]1CCN=N1, 454
- C-H: CC#CC1[CH]CN=N1 + hydrogen atom ([H]), 416
- C-H: [CH2]C#CC1CCN=N1 + hydrogen atom ([H]), 381
- C-H: CC#CC1C[CH]N=N1 + hydrogen atom ([H]), 362
- C-H: CC#C[C]1CCN=N1 + hydrogen atom ([H]), 325

CC(F)CC(N)=O:

- C-F: C[CH]CC(N)=O + fluorine atom ([F]), 482
- N-H: CC(F)CC([NH])=O + hydrogen atom ([H]), 473
- C-H: [CH2]C(F)CC(N)=O + hydrogen atom ([H]), 432
- C-N: CC(F)C[C]=O + amino radical ([NH2]), 418
- C-H: C[C](F)CC(N)=O + hydrogen atom ([H]), 410
- C-H: CC(F)[CH]C(N)=O + hydrogen atom ([H]), 404
- C-C: methyl radical ([CH3]) + NC(=O)C[CH]F, 389
- C-C: [CH2]C(C)F + N[C]=O, 371
- C-C: C[CH]F + [CH2]C(N)=O, 370

CC(=O)CC(O)P(C)C:

- O-H: CC(=O)CC([O])P(C)C + hydrogen atom ([H]), 414
- C-H: [CH2]P(C)C(O)CC(C)=O + hydrogen atom ([H]), 413
- C-H: [CH2]C(=O)CC(O)P(C)C + hydrogen atom ([H]), 403
- C-O: CC(=O)C[CH]P(C)C + hydroxyl radical ([OH]), 385
- C-H: CC(=O)[CH]C(O)P(C)C + hydrogen atom ([H]), 380
- C-H: CC(=O)C[C](O)P(C)C + hydrogen atom ([H]), 378
- C-C: methyl radical ([CH3]) + CP(C)C(O)C[C]=O, 359
- C-C: acetyl radical (C[C]=O) + [CH2]C(O)P(C)C, 357
- C-C: [CH2]C(C)=O + CP(C)[CH]O, 332
- C-P: C[P]C(O)CC(C)=O + methyl radical ([CH3]), 316
- C-P: CC(=O)C[CH]O + C[P]C, 282